Geometry (computed, isolated molecules, Å, at the energy minimum)

CSc1ccccc1CNc1[nH]cc2nnnc(C(F)(F)F)c12, C14H12F3N5S:

35
CSc1ccccc1CNc1[nH]cc2nnnc(C(F)(F)F)c12 C14H12F3N5S
C 3.87 1.55 -1.94
S 2.87 0.67 -0.73
C 1.45 0.22 -1.68
C 1.13 0.85 -2.88
C -0.03 0.50 -3.58
C -0.88 -0.47 -3.08
C -0.56 -1.10 -1.88
C 0.60 -0.79 -1.18
C 0.91 -1.53 0.09
N 0.94 -0.63 1.26
C -0.16 0.21 1.44
N -0.12 1.47 0.91
C -1.26 2.18 1.13
C -2.08 1.34 1.85
N -3.34 1.58 2.33
N -3.94 0.66 2.99
N -3.35 -0.57 3.23
C -2.16 -0.84 2.79
C -1.61 -2.21 3.11
F -0.38 -2.09 3.67
F -1.45 -2.92 1.99
F -2.36 -2.90 3.94
C -1.41 0.10 2.05
H 4.82 1.73 -1.44
H 4.04 0.94 -2.82
H 3.43 2.50 -2.22
H 1.77 1.62 -3.29
H -0.26 1.01 -4.51
H -1.78 -0.74 -3.61
H -1.21 -1.86 -1.48
H 0.17 -2.32 0.21
H 1.90 -1.98 0.02
H 1.15 -1.15 2.10
H 0.71 1.79 0.42
H -1.39 3.18 0.78

Rotational constants (GHz): 0.429, 0.157, 0.147

CSc1ccccc1OC(=O)c1nc(OC(F)(F)F)no1, C11H7F3N2O4S:

28
CSc1ccccc1OC(=O)c1nc(OC(F)(F)F)no1 C11H7F3N2O4S
C 2.19 1.37 0.11
S 0.88 2.26 -0.77
C -0.28 2.50 0.54
C -0.57 3.78 1.00
C -1.52 3.98 2.00
C -2.18 2.89 2.56
C -1.90 1.60 2.12
C -0.97 1.43 1.11
O -0.66 0.14 0.69
C -1.22 -0.24 -0.47
O -2.11 0.30 -1.05
C -0.55 -1.48 -0.96
N 0.52 -2.05 -0.51
C 0.63 -3.09 -1.38
O 1.66 -3.94 -1.23
C 1.76 -5.02 -2.07
F 1.89 -4.65 -3.33
F 2.83 -5.68 -1.69
F 0.70 -5.81 -1.97
N -0.30 -3.19 -2.29
O -1.11 -2.09 -2.01
H 1.84 0.41 0.47
H 2.57 1.98 0.94
H 2.99 1.22 -0.61
H -0.05 4.62 0.56
H -1.74 4.98 2.34
H -2.91 3.04 3.34
H -2.40 0.74 2.53

Rotational constants (GHz): 0.772, 0.119, 0.113

CSc1ccccc1O[C@@H]1CCC[C@@H]([P@](C)[C@@H](F)NCC(F)F)C1, C17H25F3NOPS:

49
CSc1ccccc1O[C@@H]1CCC[C@@H]([P@](C)[C@@H](F)NCC(F)F)C1 C17H25F3NOPS
C 2.30 2.36 -1.08
S 0.84 1.48 -1.67
C -0.46 2.44 -0.97
C -1.38 3.05 -1.81
C -2.48 3.74 -1.30
C -2.65 3.82 0.07
C -1.74 3.23 0.93
C -0.65 2.52 0.42
O 0.29 1.93 1.22
C -0.17 1.22 2.38
C 1.08 0.68 3.04
C 1.77 -0.37 2.16
C 0.80 -1.48 1.76
C -0.42 -0.90 1.05
P -1.67 -2.09 0.35
C -1.21 -3.70 1.11
C -0.93 -2.37 -1.34
F -1.32 -1.25 -2.12
N 0.45 -2.60 -1.40
C 1.00 -2.89 -2.71
C 1.44 -1.66 -3.47
F 2.47 -1.08 -2.80
F 1.92 -2.03 -4.69
C -1.12 0.10 1.98
H 2.31 3.38 -1.45
H 2.34 2.35 0.00
H 3.16 1.82 -1.49
H -1.23 2.98 -2.88
H -3.19 4.20 -1.97
H -3.49 4.36 0.48
H -1.87 3.30 2.00
H -0.67 1.92 3.06
H 1.76 1.50 3.26
H 0.79 0.23 3.99
H 2.63 -0.79 2.69
H 2.15 0.12 1.26
H 0.47 -2.01 2.66
H 1.32 -2.21 1.14
H -0.08 -0.32 0.18
H -0.16 -3.96 0.97
H -1.44 -3.67 2.17
H -1.83 -4.47 0.66
H -1.45 -3.22 -1.80
H 0.98 -1.87 -0.93
H 0.26 -3.42 -3.30
H 1.88 -3.54 -2.62
H 0.66 -0.91 -3.61
H -2.00 0.52 1.49
H -1.47 -0.40 2.88

Rotational constants (GHz): 0.244, 0.175, 0.141